Isomers (calculated, isolated molecules, 298.15 K)

**C16H15ClO (±0.8 kcal/mol)**

isomer: ΔH relative to the lowest isomer listed (kcal/mol)
COc1ccc([C@@H]2C[C@@H]2c2ccc(Cl)cc2)cc1: 31.9
Cc1ccc(CC(=O)Cc2ccc(Cl)cc2)cc1: 0.0

**C5H7BrS (±0.17 kcal/mol)**

S/C=C(/Br)C1CC1: 2.0
S/C=C(\Br)C1CC1: 0.0

**C6H12OSi (±0.18 kcal/mol)**

CC(=O)C[C@@H]1C[C@H]1[SiH3]: 0.0
CC(=O)C[C@@H]1C[C@@H]1[SiH3]: 0.9

**C6H13N5O (±0.5 kcal/mol)**

N#C[C@@]1(NN)CCN[C@H](NO)C1: 28.8
CN(C)c1n[nH]nc1CNCO: 0.0

**C5H9ClNO2P (±0.2 kcal/mol)**

CP(C)CC(=O)O/N=C/Cl: 2.4
CP(C)CC(=O)O/N=C\Cl: 0.0

**C12H23N3O3 (±0.3 kcal/mol)**

C[C@@H](O[C@H]1CCN(/C=N\OC(C)(C)C)C1)C(N)=O: 0.0
C[C@@H](O[C@H]1CCN(/C=N/OC(C)(C)C)C1)C(N)=O: 0.3
C[C@@H](O[C@@H]1CCN(/C=N\OC(C)(C)C)C1)C(N)=O: 3.5
C[C@@H](O[C@@H]1CCN(/C=N/OC(C)(C)C)C1)C(N)=O: 0.2

**C14H15NO2S (±0.8 kcal/mol)**

CS(=O)(=O)c1cccc(NCc2ccccc2)c1: 6.4
COc1ccc(COC(=N)Cc2cccs2)cc1: 19.0
CSc1oc(Cc2ccccc2)cc1NC(C)=O: 0.0
O=S(=O)(NCCc1ccccc1)c1ccccc1: 3.2
O=S(=O)(Cc1ccccc1)NCc1ccccc1: 0.2

**C8H9ClFN (±0.5 kcal/mol)**

N[C@@H](Cl)Cc1ccc(F)cc1: 0.0
N[C@@H](CCl)c1ccc(F)cc1: 4.4
Nc1ccc([C@@H](Cl)CF)cc1: 3.2
FCC[C@@H](Cl)c1ccncc1: 9.2